Relaxed molecules: computed positions (Å); atoms in the order of the SMILES, hydrogens last

Positions:
N1 0.367 2.225 1.620
C2 0.890 1.121 1.030
O3 1.929 0.607 1.398
C4 0.096 0.584 -0.113
C5 0.853 -0.081 -1.215
C6 0.085 -0.927 -0.243
C7 -1.182 -1.517 -0.723
O8 -1.947 -0.988 -1.492
O9 -1.398 -2.739 -0.203
H10 0.856 2.625 2.400
H11 -0.498 2.627 1.318
H12 -0.826 1.079 -0.381
H13 1.925 -0.104 -1.112
H14 0.440 0.009 -2.208
H15 0.645 -1.478 0.494
H16 -2.238 -3.043 -0.572

SMILES: NC(=O)[C@H]1C[C@@H]1C(=O)O

Positions:
C1 0.115 2.589 0.482
C2 0.795 1.403 1.169
Si3 -0.239 -0.147 1.176
C4 -1.117 -0.464 -0.473
S5 0.020 -0.899 -1.800
C6 0.172 -2.644 -1.404
O7 1.323 -0.274 -1.444
H8 0.718 3.492 0.566
H9 -0.862 2.806 0.919
H10 -0.026 2.391 -0.580
H11 1.736 1.174 0.670
H12 1.027 1.651 2.208
H13 0.548 -1.339 1.554
H14 -1.346 -0.011 2.152
H15 -1.877 -1.242 -0.385
H16 -1.620 0.453 -0.789
H17 0.479 -2.754 -0.366
H18 0.937 -3.041 -2.066
H19 -0.779 -3.141 -1.591

SMILES: CC[SiH2]C[S@](C)=O

Positions:
C1 -2.759 -0.832 -0.833
O2 -1.956 -0.020 0.004
C3 -0.619 0.171 -0.422
C4 0.116 -1.159 -0.582
P5 1.885 -1.053 -1.130
C6 2.779 -1.118 0.478
C7 2.075 -2.828 -1.576
O8 -0.586 0.748 -1.707
C9 -1.145 2.045 -1.818
C10 0.022 1.034 0.656
C11 0.071 0.453 2.090
C12 -0.172 1.874 2.634
C13 -0.717 2.264 1.246
H14 -2.635 -0.563 -1.883
H15 -3.788 -0.654 -0.535
H16 -2.534 -1.892 -0.704
H17 0.032 -1.735 0.343
H18 -0.387 -1.719 -1.373
H19 3.820 -1.366 0.275
H20 2.760 -0.146 0.968
H21 2.364 -1.868 1.154
H22 1.725 -3.488 -0.779
H23 3.125 -3.039 -1.772
H24 1.513 -3.040 -2.485
H25 -0.484 2.800 -1.396
H26 -2.118 2.102 -1.328
H27 -1.264 2.233 -2.881
H28 1.019 1.318 0.313
H29 0.973 -0.069 2.401
H30 -0.796 -0.184 2.260
H31 0.767 2.383 2.849
H32 -0.837 1.980 3.488
H33 -1.795 2.125 1.189
H34 -0.453 3.245 0.857

SMILES: COC(CP(C)C)(OC)C1CCC1

Positions:
C1 -3.461 1.306 1.157
S2 -3.317 -0.005 -0.066
O3 -3.175 -1.268 0.704
C4 -1.679 0.370 -0.601
C5 -1.145 1.276 -1.493
C6 0.257 1.087 -1.470
C7 0.525 0.065 -0.577
C8 1.770 -0.551 -0.187
C9 3.072 -0.328 -0.513
C10 3.835 -1.290 0.220
C11 2.944 -2.020 0.933
O12 1.675 -1.584 0.697
N13 -0.663 -0.353 -0.053
H14 -3.402 2.267 0.649
H15 -2.654 1.192 1.876
H16 -4.429 1.187 1.639
H17 -1.697 1.985 -2.085
H18 0.989 1.624 -2.048
H19 3.438 0.424 -1.188
H20 4.902 -1.419 0.217
H21 3.037 -2.842 1.616
H22 -0.818 -1.125 0.577

SMILES: C[S@](=O)c1ccc(-c2ccco2)[nH]1

Positions:
C1 4.219 -1.616 0.288
C2 2.716 -1.618 0.282
C3 2.004 -2.071 -0.828
C4 0.615 -2.046 -0.847
C5 -0.101 -1.568 0.248
C6 -1.608 -1.501 0.203
C7 -2.030 -0.264 -0.553
O8 -2.321 -0.241 -1.722
O9 -1.993 0.817 0.241
C10 -2.230 2.092 -0.402
C11 -0.967 2.536 -1.108
C12 -2.653 3.036 0.700
C13 0.605 -1.114 1.359
C14 1.995 -1.142 1.376
H15 4.608 -1.708 1.300
H16 4.606 -0.687 -0.132
H17 4.615 -2.437 -0.308
H18 2.543 -2.451 -1.687
H19 0.081 -2.397 -1.721
H20 -2.016 -2.362 -0.321
H21 -2.013 -1.461 1.213
H22 -3.033 1.951 -1.125
H23 -1.128 3.504 -1.582
H24 -0.152 2.631 -0.390
H25 -0.683 1.820 -1.875
H26 -2.868 4.018 0.283
H27 -3.545 2.667 1.203
H28 -1.856 3.138 1.434
H29 0.063 -0.735 2.216
H30 2.525 -0.791 2.251

SMILES: Cc1ccc(CC(=O)OC(C)C)cc1

Positions:
C1 1.287 0.071 2.367
C2 -0.035 0.216 2.425
O3 -0.910 0.290 1.379
C4 -0.355 0.163 0.092
C5 0.323 1.414 -0.354
C6 1.208 1.525 -1.354
C7 1.742 0.403 -2.146
O8 2.573 0.574 -3.011
S9 -1.792 -0.159 -1.031
C10 -2.233 -1.733 -0.290
O11 -1.180 -0.464 -2.345
H12 1.845 0.019 1.446
H13 1.832 0.019 3.295
H14 -0.573 0.290 3.359
H15 0.275 -0.729 0.019
H16 -0.003 2.302 0.175
H17 1.604 2.498 -1.615
H18 1.365 -0.603 -1.919
H19 -1.384 -2.408 -0.382
H20 -3.077 -2.115 -0.859
H21 -2.511 -1.575 0.749

SMILES: C=CO[C@H](/C=C\C=O)[S@](C)=O